Computed geometry (isolated molecules, Å, at the energy minimum)

CN(C)/C=C\C=N/OC(F)(F)F, C6H9F3N2O

Rotational constants (GHz): 2.937, 0.310, 0.297

21
C6H9F3N2O
F -4.23 -2.29 -1.71
H 1.61 -1.69 0.39
H 1.40 2.15 0.09
H 2.03 2.15 1.74
F -3.99 -0.43 -2.76
O -2.62 -1.01 -1.09
C 1.39 1.62 1.04
C -3.88 -1.02 -1.57
F -4.75 -0.43 -0.76
C -1.00 0.38 -0.48
H 3.64 0.50 1.98
N -2.20 0.35 -0.94
H 3.82 0.52 0.21
H -0.52 -1.70 -0.45
H 3.51 -1.00 1.06
C 3.28 0.06 1.05
C 1.11 -0.73 0.36
C -0.14 -0.73 -0.18
H -0.67 1.41 -0.36
H 0.37 1.63 1.44
N 1.85 0.26 0.93

CN(C)/C=C/C=N/S, C5H10N2S

Rotational constants (GHz): 7.137, 0.516, 0.486

18
C5H10N2S
H 2.76 1.65 -1.50
C -1.32 -1.70 0.66
N -2.49 -1.84 1.17
H -0.73 2.03 -0.97
H -4.13 -3.12 2.05
C 0.28 2.10 -0.58
C -0.83 -0.41 0.25
S -2.91 -3.43 1.61
H -1.49 0.44 0.39
H 2.85 -0.04 -0.99
H 1.03 -1.17 -0.37
H 0.23 2.38 0.48
H 2.80 1.25 0.23
H -0.65 -2.55 0.51
H 0.80 2.89 -1.12
C 0.40 -0.28 -0.28
N 0.98 0.85 -0.78
C 2.42 0.94 -0.75